**Conformers (computed, gas phase, atoms numbered as in the SMILES, hydrogens last, ±0.1 kcal/mol)**

NC1CCN(Br)CC1

conformer: shape | ΔE (kcal/mol)
1: H9-N1-C2-C3 179°; N1 on C2 equatorial; Br6 on N5 equatorial | 0.00
2: H9-N1-C2-C3 -62°; N1 on C2 equatorial; Br6 on N5 equatorial | 0.05
3: H9-N1-C2-C3 -62°; N1 on C2 axial; Br6 on N5 axial | 1.21
4: H9-N1-C2-C3 -56°; N1 on C2 equatorial; Br6 on N5 axial | 1.28
5: H9-N1-C2-C3 -61°; N1 on C2 equatorial; Br6 on N5 axial | 1.37

NC1CCN(Cc2ccccc2)CC1

1: H15-N1-C2-C3 63°; C4-N5-C6-C7 -171°; N5-C6-C7-C8 -125°; N1 on C2 equatorial; C6 on N5 equatorial | 0.00
2: H15-N1-C2-C3 -61°; C4-N5-C6-C7 -67°; N5-C6-C7-C8 126°; N1 on C2 equatorial; C6 on N5 equatorial | 0.00
3: H15-N1-C2-C3 63°; C4-N5-C6-C7 64°; N5-C6-C7-C8 90°; N1 on C2 equatorial; C6 on N5 equatorial | 1.17
4: H15-N1-C2-C3 69°; C4-N5-C6-C7 -170°; N5-C6-C7-C8 54° | 6.35

NC1CCN(F)CC1

1: H9-N1-C2-C3 62°; N1 on C2 equatorial; F6 on N5 equatorial | 0.00
2: H9-N1-C2-C3 -57°; N1 on C2 equatorial; F6 on N5 equatorial | 0.07
3: H9-N1-C2-C3 179°; N1 on C2 equatorial; F6 on N5 axial | 0.96
4: H9-N1-C2-C3 171° | 6.49
5: H9-N1-C2-C3 -60° | 6.67

NC1CCN(N)CC1

1: H9-N1-C2-C3 -62°; C4-N5-N6-H16 41°; N1 on C2 equatorial; N6 on N5 equatorial | 0.00
2: H9-N1-C2-C3 -178°; C4-N5-N6-H16 -80°; N1 on C2 axial; N6 on N5 equatorial | 0.47
3: H9-N1-C2-C3 -61°; C4-N5-N6-H16 -80°; N1 on C2 axial; N6 on N5 equatorial | 1.23
4: H9-N1-C2-C3 -57°; C4-N5-N6-H16 -178°; N1 on C2 equatorial; N6 on N5 equatorial | 2.25
5: H9-N1-C2-C3 -179°; C4-N5-N6-H16 177°; N1 on C2 axial; N6 on N5 equatorial | 3.11

NC1CCN(O)CC1

1: H9-N1-C2-C3 61°; C4-N5-O6-H16 121°; N1 on C2 equatorial; O6 on N5 equatorial | 0.00
2: H9-N1-C2-C3 -180°; C4-N5-O6-H16 123°; N1 on C2 equatorial; O6 on N5 equatorial | 0.09
3: H9-N1-C2-C3 -61°; C4-N5-O6-H16 121°; N1 on C2 axial; O6 on N5 equatorial | 0.64
4: H9-N1-C2-C3 54°; C4-N5-O6-H16 -121°; N1 on C2 equatorial; O6 on N5 axial | 1.15
5: H9-N1-C2-C3 -62°; C4-N5-O6-H16 -60°; N1 on C2 axial; O6 on N5 equatorial | 2.21

NC1CCN(c2ccccc2)CC1

1: H14-N1-C2-C3 -180°; C4-N5-C6-C7 57° | 0.00
2: H14-N1-C2-C3 -63°; C4-N5-C6-C7 -124° | 0.04
3: H14-N1-C2-C3 178°; C4-N5-C6-C7 -148° | 1.24
4: H14-N1-C2-C3 61°; C4-N5-C6-C7 39° | 2.69
5: H14-N1-C2-C3 171°; C4-N5-C6-C7 161° | 4.61